Computed positions (Å), displacements from the relaxed shape (Å), forces (kcal/mol/Å, ±0.2) and work on the way back, half of force times distance (kcal/mol), distorted molecules. Atoms in the order of the SMILES, hydrogens last

**O=C(NF)Nc1cccs1**

O1: at (-0.923, 0.618, 2.278); moved by (0.000, 0.000, 0.000); force (-0.2, -0.2, 0.1); work (0.0)
C2: at (-0.167, 1.260, 1.584); moved by (0.000, 0.000, 0.000); force (0.0, 0.4, 0.6); work (0.0)
N3: at (0.236, 2.546, 2.031); moved by (0.000, 0.000, 0.000); force (-0.2, 0.0, 0.0); work (0.0)
F4: at (1.433, 2.953, 1.393); moved by (0.000, 0.000, 0.000); force (0.3, 0.0, -0.1); work (0.0)
N5: at (0.281, 0.917, 0.360); moved by (0.000, 0.000, 0.000); force (0.6, 0.1, -0.9); work (0.0)
C6: at (-0.069, -0.262, -0.302); moved by (0.000, 0.000, 0.000); force (0.2, -0.2, -0.2); work (0.0)
C7: at (0.395, -0.625, -1.536); moved by (0.000, 0.000, 0.000); force (-0.9, 0.1, 1.3); work (0.0)
C8: at (-0.136, -1.874, -1.956); moved by (0.000, 0.000, 0.000); force (-19.5, 37.5, 76.8); work (0.0)
C9: at (-0.979, -2.417, -1.032); moved by (0.000, 0.000, 0.000); force (0.5, 1.5, 0.8); work (0.0)
S10: at (-1.148, -1.429, 0.363); moved by (0.000, 0.000, 0.000); force (-0.1, 0.2, -0.1); work (0.0)
H11: at (0.481, 2.489, 3.014); moved by (0.000, 0.000, 0.000); force (-0.1, -0.1, 0.2); work (0.0)
H12: at (0.931, 1.535, -0.096); moved by (0.000, 0.000, 0.000); force (-0.5, -0.3, 0.3); work (0.0)
H13: at (1.081, -0.023, -2.114); moved by (0.000, 0.000, 0.000); force (-0.1, -0.1, 0.1); work (0.0)
H14: at (0.081, -2.305, -2.824); moved by (-0.019, 0.037, 0.074); force (19.8, -39.1, -78.8); work (3.8)
H15: at (-1.517, -3.348, -1.087); moved by (0.000, 0.000, 0.000); force (0.0, 0.0, 0.0); work (0.0)

Sum of the work: 3.8 kcal/mol. Energy above the relaxed shape: 3.6 kcal/mol

**B(Cc1ccncc1)c1ccco1**

B1: at (-0.209, 1.138, -1.122); moved by (0.009, 0.115, 0.011); force (-33.2, -22.6, -5.5); work (1.5)
C2: at (-0.581, 1.588, 0.301); moved by (0.022, 0.009, 0.013); force (-26.6, 28.6, 51.9); work (-0.2)
C3: at (-1.219, 0.393, 1.068); moved by (-0.014, 0.001, 0.068); force (24.4, 33.8, -44.4); work (1.7)
C4: at (-2.562, 0.153, 0.895); moved by (0.007, 0.037, -0.047); force (-15.1, -21.6, 33.3); work (1.2)
C5: at (-3.079, -0.910, 1.582); moved by (-0.016, 0.100, -0.006); force (30.3, -66.8, 21.8); work (3.6)
N6: at (-2.283, -1.874, 2.269); moved by (0.024, -0.002, -0.003); force (-95.3, 24.0, -22.7); work (1.1)
C7: at (-1.034, -1.636, 2.307); moved by (-0.037, -0.029, -0.007); force (53.1, -6.2, 13.5); work (0.9)
C8: at (-0.468, -0.521, 1.746); moved by (-0.062, -0.010, 0.045); force (49.7, 20.5, -5.9); work (1.8)
C9: at (1.134, 0.581, -1.398); moved by (-0.044, 0.069, 0.047); force (53.9, -47.3, -67.3); work (4.4)
C10: at (1.636, -0.077, -2.581); moved by (-0.081, -0.016, -0.009); force (71.6, 15.2, 83.0); work (3.4)
C11: at (3.063, -0.420, -2.335); moved by (-0.015, -0.073, -0.032); force (-57.8, 61.5, 81.6); work (3.1)
C12: at (3.294, 0.099, -0.976); moved by (0.004, 0.029, 0.047); force (-74.2, -45.9, -140.2); work (4.1)
O13: at (2.173, 0.579, -0.492); moved by (-0.001, -0.010, -0.005); force (-14.1, 27.5, 25.6); work (0.2)
H14: at (-1.104, 0.915, -1.942); moved by (-0.063, -0.007, 0.047); force (17.9, 10.4, 8.5); work (0.4)
H15: at (-1.366, 2.421, 0.330); moved by (-0.024, 0.045, 0.104); force (25.3, -23.2, -3.3); work (1.0)
H16: at (0.272, 1.915, 0.928); moved by (0.007, -0.020, 0.087); force (-6.8, -0.3, -12.2); work (0.6)
H17: at (-3.227, 0.785, 0.383); moved by (0.014, 0.012, -0.025); force (-10.9, 18.7, -16.9); work (-0.2)
H18: at (-4.094, -1.244, 1.533); moved by (0.029, -0.013, -0.024); force (-11.1, 8.0, -0.6); work (0.2)
H19: at (-0.360, -2.345, 2.799); moved by (0.030, -0.035, -0.071); force (-9.4, 0.3, -1.0); work (0.1)
H20: at (0.623, -0.390, 1.800); moved by (-0.040, -0.032, 0.030); force (-12.7, 0.4, 0.5); work (-0.3)
H21: at (1.134, -0.294, -3.456); moved by (-0.041, -0.046, 0.027); force (-25.9, -4.9, -34.1); work (-0.2)
H22: at (3.804, -0.793, -2.988); moved by (-0.002, 0.002, -0.032); force (9.5, -10.7, -11.8); work (-0.2)
H23: at (4.111, 0.066, -0.393); moved by (-0.049, 0.008, -0.002); force (57.4, 0.5, 46.1); work (1.5)

Sum of the work: 29.8 kcal/mol. Energy above the relaxed shape: 30.5 kcal/mol